Computed isomers (gas phase, 298.15 K):

C9H10ClNO (±0.01 eV):

| isomer | ΔH relative to the lowest isomer listed (eV) |
| --- | --- |
| CO[C@@H]1N[C@H]1c1ccc(Cl)cc1 | 0.000 |
| CO[C@@H]1N[C@@H]1c1ccc(Cl)cc1 | 0.073 |

C9H8ClN (±0.02 eV):

| isomer | ΔH relative to the lowest isomer listed (eV) |
| --- | --- |
| N#CCCc1ccc(Cl)cc1 | 0.000 |
| N=C/C=C/c1ccc(Cl)cc1 | 0.619 |
| C=C/C=N/c1ccc(Cl)cc1 | 0.837 |
| Cl/C=C\C=C\c1ccncc1 | 0.918 |
| NC=C=Cc1ccc(Cl)cc1 | 1.407 |
| Cl/N=C/C=C/c1ccccc1 | 1.454 |
| ClCC=C=Cc1ccncc1 | 1.585 |
| ClCC#CCc1ccncc1 | 1.834 |

C16H19NS (±0.03 eV):

| isomer | ΔH relative to the lowest isomer listed (eV) |
| --- | --- |
| Cc1ccc2cccc(C[C@@H]3CCCCS3)c2n1 | 0.000 |
| CSc1ccc(CCCc2cccc(C)c2)nc1 | 0.577 |